**Conformers of CP(C)[C@]12CC[C@H](F)CN[C@H]1CCCCNC2 (calculated, isolated molecules, atoms numbered as in the SMILES, hydrogens last, ±0.1 kcal/mol)**

| conformer | shape | ΔE (kcal/mol) |
| --- | --- | --- |
| 1 | C1-P2-C4-C5 -64° | 0.00 |
| 2 | C1-P2-C4-C5 -47° | 0.18 |
| 3 | C1-P2-C4-C5 -64° | 0.29 |
| 4 | C1-P2-C4-C5 -12° | 0.63 |
| 5 | C1-P2-C4-C5 78° | 0.70 |